Computed bonds broken and formed (gas phase, 298.15 K, bond dissociation enthalpies in kJ/mol, ±2 kJ/mol)

CC(C)CCCCC(C)C + hydrogen fluoride, F -> CC(C)F + CCCCC(C)C: ΔH 28.3 kJ/mol
  broken: C-C in CC(C)CCCCC(C)C 364.4, F-H in hydrogen fluoride, F 570.3
  formed: C-F in CC(C)F 482.4, C-H in CCCCC(C)C 424.0